Deprotonation enthalpies of CN(C)CC(C#N)OCn1nnc(Br)n1 (calculated, isolated molecules, 298.15 K, ±0.03 eV):

| ion formed | atom | deprotonation enthalpy (eV) |
| --- | --- | --- |
| CN(C)C[C-](C#N)OCn1nnc(Br)n1 | C | 15.390 |